# Isomers, computed (gas phase, 298.15 K)

## C11H18F3NO (±0.3 kcal/mol)

isomer: enthalpy above the lowest of these (kcal/mol)
- CC[C@]1(C(N)=O)CCC[C@H](C(F)(F)F)CC1: 0.4
- CC[C@]1(C(N)=O)CCC[C@@H](C(F)(F)F)CC1: 0.0

## C14H25N7O2 (±0.3 kcal/mol)

- CC(C)(C)N(C(=O)Nc1c[nH]nn1)[C@H]1CC[C@H](/C=N\O)CCN1: 5.1
- CC(C)(C)N(C(=O)Nc1c[nH]nn1)[C@H]1CC[C@@H](/C=N\O)CCN1: 3.8
- CC(C)(C)N(C(=O)Nc1c[nH]nn1)[C@H]1CC[C@@H](/C=N/O)CCN1: 0.0
- CC(C)(C)N(C(=O)Nc1c[nH]nn1)[C@H]1CC[C@H](/C=N/O)CCN1: 0.0

## C5H9N3 (±0.4 kcal/mol)

- NCc1ccc(N)[nH]1: 8.0
- Cc1nc(CN)c[nH]1: 0.0

## C15H29NO5S2 (±0.3 kcal/mol)

- CS(=O)(=O)[C@H]1[C@H](CC[C@H]2CCC[C@H](N)C2)CCO[C@H]1S(C)(=O)=O: 0.9
- CS(=O)(=O)[C@H]1[C@@H](CC[C@H]2CCC[C@H](N)C2)CCO[C@H]1S(C)(=O)=O: 0.6
- CS(=O)(=O)[C@H]1[C@H](CC[C@H]2CCC[C@H](N)C2)CCO[C@@H]1S(C)(=O)=O: 0.0

## C9H11NO (±0.2 kcal/mol)

- C#CC/C=C(/C(N)=O)C1CC1: 0.1
- C#CC/C=C(\C(N)=O)C1CC1: 0.0

## C3H6N2O4S (±0.5 kcal/mol)

- CS(=O)(=O)[C@H]1CN1[N+](=O)[O-]: 133.6
- CS(=O)(=O)C/N=C/[N+](=O)[O-]: 110.9
- CS(=O)(=O)C(=N)C[N+](=O)[O-]: 104.4
- CS(=O)(=O)CC(=N)[N+](=O)[O-]: 99.5
- C[S@](=O)N(C(N)=O)C(=O)O: 0.0

## C9H8BrF (±0.2 kcal/mol)

- FCc1cccc(/C=C\Br)c1: 1.2
- FCc1cccc(/C=C/Br)c1: 0.0

## C8H8N4OS (±0.6 kcal/mol)

- COc1cc(/N=N/c2ccn[nH]2)cs1: 70.3
- O=C(Nc1cc[nH]c1)Nc1nccs1: 0.0